**Effects of one substituent, computed (gas phase, 298.15 K, ±0.5 kcal/mol)**

**Bond dissociation enthalpy**

substituent: molecule, product, bond dissociation enthalpy (kcal/mol)
carboxy: COC(=O)CC(C)C(=O)O, COC(=O)C[CH]C(=O)O + [CH3], 84.4
carbamoyl: COC(=O)CC(C)C(N)=O, COC(=O)C[CH]C(N)=O + [CH3], 85.5
dimethylphosphoryl: COC(=O)CC(C)P(C)(C)=O, COC(=O)C[CH]P(C)(C)=O + [CH3], 87.3
cyclopropyl: COC(=O)CC(C)C1CC1, COC(=O)C[CH]C1CC1 + [CH3], 88.0
isopropyl: COC(=O)CC(C)C(C)C, COC(=O)C[CH]C(C)C + [CH3], 88.2
hydroxymethyl: COC(=O)CC(C)CO, COC(=O)C[CH]CO + [CH3], 88.8
acetoxy: COC(=O)CC(C)OC(C)=O, COC(=O)C[CH]OC(C)=O + [CH3], 90.9
phosphonooxy: COC(=O)CC(C)OP(=O)(O)O, COC(=O)C[CH]OP(=O)(O)O + [CH3], 91.1

H: CC(=O)OC(=O)CC(F)(F)F, CC([O])=O + O=[C]CC(F)(F)F, 89.4
oxiranyl: O=C(CC1CO1)OC(=O)CC(F)(F)F, [O]C(=O)CC1CO1 + O=[C]CC(F)(F)F, 90.2
4-chlorophenyl: O=C(Cc1ccc(Cl)cc1)OC(=O)CC(F)(F)F, [O]C(=O)Cc1ccc(Cl)cc1 + O=[C]CC(F)(F)F, 90.9
carbamoyl: NC(=O)CC(=O)OC(=O)CC(F)(F)F, NC(=O)CC([O])=O + O=[C]CC(F)(F)F, 91.1
acetamido: CC(=O)NCC(=O)OC(=O)CC(F)(F)F, CC(=O)NCC([O])=O + O=[C]CC(F)(F)F, 91.2
2-oxopropyl: CC(=O)CCC(=O)OC(=O)CC(F)(F)F, CC(=O)CCC([O])=O + O=[C]CC(F)(F)F, 91.4

**Deprotonation enthalpy**

substituent: molecule, product, deprotonation enthalpy (kcal/mol)
nitro: NC(=O)CNC[N+](=O)[O-], NC(=O)CN[CH-][N+](=O)[O-], 340.1
formyl: NC(=O)CNCC=O, NC(=O)CN[CH-]C=O, 343.6
acetyl: CC(=O)CNCC(N)=O, CC(=O)[CH-]NCC(N)=O, 346.6
carboxy: NC(=O)CNCC(=O)O, NC(=O)CN[CH-]C(=O)O, 359.2
methylsulfonyl: CS(=O)(=O)CNCC(N)=O, CS(=O)(=O)[CH-]NCC(N)=O, 362.1
methoxycarbonyl: COC(=O)CNCC(N)=O, COC(=O)[CH-]NCC(N)=O, 362.4
cyano: N#CCNCC(N)=O, N#C[CH-]NCC(N)=O, 362.8